**Effects of one substituent (computed, gas phase, 298.15 K, machine-learned potential, ±0.5 kcal/mol)**

Bond dissociation enthalpy:

{"substituent": "methyl", "molecule": "Cc1cccnc1-c1ccccc1", "product": "Cc1[c]ccnc1-c1ccccc1 + [H]", "bond_dissociation_enthalpy_kcal_per_mol": 111.7}
{"substituent": "ethynyl", "molecule": "C#Cc1cccnc1-c1ccccc1", "product": "C#Cc1[c]ccnc1-c1ccccc1 + [H]", "bond_dissociation_enthalpy_kcal_per_mol": 113.3}
{"substituent": "hydroxy", "molecule": "Oc1cccnc1-c1ccccc1", "product": "Oc1[c]ccnc1-c1ccccc1 + [H]", "bond_dissociation_enthalpy_kcal_per_mol": 114.3}
{"substituent": "formyl", "molecule": "O=Cc1cccnc1-c1ccccc1", "product": "O=Cc1[c]ccnc1-c1ccccc1 + [H]", "bond_dissociation_enthalpy_kcal_per_mol": 114.3}
{"substituent": "nitro", "molecule": "O=[N+]([O-])c1cccnc1-c1ccccc1", "product": "O=[N+]([O-])c1[c]ccnc1-c1ccccc1 + [H]", "bond_dissociation_enthalpy_kcal_per_mol": 114.8}

Proton affinity:

{"substituent": "trifluoromethyl", "molecule": "FC(F)(F)N1CCC(C2CC2)C1", "product": "FC(F)(F)[NH+]1CCC(C2CC2)C1", "proton_affinity_kcal_per_mol": 209.3}
{"substituent": "mercapto", "molecule": "SN1CCC(C2CC2)C1", "product": "S[NH+]1CCC(C2CC2)C1", "proton_affinity_kcal_per_mol": 218.8}
{"substituent": "amino", "molecule": "NN1CCC(C2CC2)C1", "product": "N[NH+]1CCC(C2CC2)C1", "proton_affinity_kcal_per_mol": 226.9}
{"substituent": "hydroxymethyl", "molecule": "OCN1CCC(C2CC2)C1", "product": "OC[NH+]1CCC(C2CC2)C1", "proton_affinity_kcal_per_mol": 229.5}
{"substituent": "cyclopropyl", "molecule": "C1CC1C1CCN(C2CC2)C1", "product": "C1CC1C1CC[NH+](C2CC2)C1", "proton_affinity_kcal_per_mol": 231.8}